# Calculated isomers of C7H11NO3 (gas phase, 298.15 K, machine-learned potential, ±0.2 kcal/mol)

isomer: relative enthalpy (kcal/mol)
CC(=O)NCO/C=C/[C@H]1CO1: 0.7
CC(=O)NCO/C=C\[C@H]1CO1: 0.0